**Enthalpies of isomers (computed, isolated molecules, 298.15 K)**

C16H21N7O (±0.3 kcal/mol)

| isomer | relative enthalpy (kcal/mol) |
| --- | --- |
| C[C@H]1C[C@]2(NC(=O)Nc3ccnc4ncccc34)N[C@@H]2CN1CN | 0.0 |
| C[C@H]1C[C@@]2(NC(=O)Nc3ccnc4ncccc34)N[C@H]2CN1CN | 1.8 |

C5H9BrClNO (±0.4 kcal/mol)

| isomer | relative enthalpy (kcal/mol) |
| --- | --- |
| CC(=O)N[C@H](Cl)CCBr | 0.0 |
| CC(=O)N[C@H](Br)CCCl | 0.2 |
| CC(=O)NCC[C@H](Cl)Br | 3.3 |
| CN(CBr)C(=O)CCCl | 8.2 |
| CN(O)[C@@H]1[C@@H](Br)C[C@H]1Cl | 65.7 |

C6H11NO (±0.18 kcal/mol)

| isomer | relative enthalpy (kcal/mol) |
| --- | --- |
| C=C[C@H]1CO[C@@H](N)C1 | 0.0 |
| C=C[C@H]1CO[C@H](N)C1 | 0.4 |

C5H5F3N2S (±0.5 kcal/mol)

| isomer | relative enthalpy (kcal/mol) |
| --- | --- |
| NCc1csc(C(F)(F)F)n1 | 0.0 |
| FC(F)(F)c1n[nH]cc1CS | 7.2 |
| CSc1cnn(C(F)(F)F)c1 | 14.9 |

C12H22N2O2 (±0.3 kcal/mol)

| isomer | relative enthalpy (kcal/mol) |
| --- | --- |
| O=C(CN1CCC[C@H](CO)C1)[C@H]1CCCN1 | 0.0 |
| O=C(CN1CCC[C@H](CO)C1)[C@@H]1CCCN1 | 1.0 |

C10H9FN2O2 (±0.2 kcal/mol)

| isomer | relative enthalpy (kcal/mol) |
| --- | --- |
| O=[N+]([O-])c1ccc(/C=C/C=N/CF)cc1 | 0.0 |
| O=[N+]([O-])c1ccc(/C=C\C=N\CF)cc1 | 3.1 |
| O=[N+]([O-])c1ccc(/C=C/C=N\CF)cc1 | 4.3 |
| O=[N+]([O-])c1ccc(/C=C\C=N/CF)cc1 | 8.0 |

C10H16 (±0.2 kcal/mol)

| isomer | relative enthalpy (kcal/mol) |
| --- | --- |
| C=C[C@H]1CC[C@@H](C(=C)C)C1 | 0.0 |
| C=C[C@H]1CC[C@H](C(=C)C)C1 | 0.3 |

C7H11F3O2 (±0.5 kcal/mol)

| isomer | relative enthalpy (kcal/mol) |
| --- | --- |
| CC(=O)OC[C@H](C)CC(F)(F)F | 0.0 |
| COC(=O)C(C)(C)CC(F)(F)F | 2.7 |
| FC(F)(F)OCOCC1CCC1 | 41.8 |